# Reaction enthalpies from bond strengths, computed (gas phase, 298.15 K, bond dissociation enthalpies in kJ/mol, ±2 kJ/mol)

NN1CCC(F)CC1 + N → NC1CCN(N)CC1 + F
Broken: C-F in NN1CCC(F)CC1 483, N-H in N 449
Formed: C-N in NC1CCN(N)CC1 363, F-H in F 570
ΔH = 932 - 933 = -1 kJ/mol

NN1CCC(O)CC1 + Br → OC1CCN(Br)CC1 + N
Broken: N-N in NN1CCC(O)CC1 268, Br-H in Br 365
Formed: N-Br in OC1CCN(Br)CC1 204, N-H in N 449
ΔH = 633 - 653 = -20 kJ/mol

OC1CCN(Br)CC1 + S → SC1CCN(Br)CC1 + O
Broken: C-O in OC1CCN(Br)CC1 400, S-H in S 380
Formed: C-S in SC1CCN(Br)CC1 313, O-H in O 496
ΔH = 780 - 809 = -29 kJ/mol

OC1CCNCC1 + Cl → OC1CCNC(Cl)C1 + [H][H]
Broken: C-H in OC1CCNCC1 382, Cl-H in Cl 431
Formed: C-Cl in OC1CCNC(Cl)C1 346, H-H in [H][H] 435
ΔH = 813 - 781 = 32 kJ/mol